**Reaction enthalpies from bond strengths (computed, gas phase, 298.15 K, bond dissociation enthalpies in kJ/mol, ±1.8 kJ/mol)**

COCP(C)C + hydrogen, [H][H] → CPC + dimethyl ether, COC
Broken: P-C in COCP(C)C 285, H-H in hydrogen, [H][H] 435
Formed: P-H in CPC 335, C-H in dimethyl ether, COC 402
ΔH = 720 - 737 = -17 kJ/mol

NCCOP(=O)(O)O + water, O → NCO + methyl phosphate, COP(=O)(O)O
Broken: C-C in NCCOP(=O)(O)O 375, O-H in water, O 496
Formed: C-O in NCO 387, C-H in methyl phosphate, COP(=O)(O)O 419
ΔH = 871 - 806 = 65 kJ/mol

NC(=O)CF + hydrogen fluoride, F → fluorine, FF + acetamide, CC(N)=O
Broken: F-C in NC(=O)CF 455, F-H in hydrogen fluoride, F 570
Formed: F-F in fluorine, FF 160, C-H in acetamide, CC(N)=O 412
ΔH = 1025 - 572 = 453 kJ/mol

CSCNCF + hydrogen chloride, Cl → FCCl + CSCN
Broken: C-N in CSCNCF 384, Cl-H in hydrogen chloride, Cl 431
Formed: C-Cl in FCCl 355, N-H in CSCN 421
ΔH = 815 - 776 = 39 kJ/mol